**Enthalpies of isomers (calculated, gas phase, 298.15 K, ±0.3 kcal/mol)**

C13H16N2O2:

isomer,ΔH relative to the lowest isomer listed (kcal/mol)
CN(C)/C(=C\c1ccc([N+](=O)[O-])cc1)C1CC1,1.6
CN(C)/C(=C/c1ccc([N+](=O)[O-])cc1)C1CC1,0.0

C12H14O4S:

isomer,ΔH relative to the lowest isomer listed (kcal/mol)
COc1ccc([C@@H]2COC(=O)[C@@H]2[S@@](C)=O)cc1,1.0
COc1ccc([C@@H]2COC(=O)[C@@H]2[S@](C)=O)cc1,0.5
COc1ccc([C@@H]2COC(=O)[C@H]2[S@@](C)=O)cc1,0.0
COc1ccc([C@@H]2COC(=O)[C@H]2[S@](C)=O)cc1,0.0